Distorted molecules: computed positions (nm) and forces (kJ/mol/nm, ±9); atoms in the order of the SMILES, hydrogens last

**CC(=O)N[C@@H](O)Cc1ccc(C(F)(F)F)cc1**

Energy above the relaxed shape: 55.5 kJ/mol

29
positions, forces
C 0.3615 0.0829 -0.1045 0 -10 -19
C 0.2597 0.1818 -0.0548 -26 59 7
O 0.2658 0.3010 -0.0816 -4 -56 10
N 0.1600 0.1323 0.0237 49 -1 -16
C 0.0532 0.2213 0.0639 -50 -6 -41
O -0.0159 0.2738 -0.0470 31 8 15
C -0.0465 0.1479 0.1524 15 21 18
C -0.0971 0.0196 0.0922 -455 392 -539
C -0.0538 -0.1033 0.1420 -182 -938 -249
C -0.0970 -0.2229 0.0855 -1603 535 -2034
C -0.1933 -0.2192 -0.0330 4669 -590 5844
C -0.2277 -0.3479 -0.0866 -1018 -895 -1364
F -0.3482 -0.3375 -0.1436 -482 -450 -332
F -0.2335 -0.4486 0.0012 137 348 35
F -0.1424 -0.3857 -0.1831 122 -167 8
C -0.2290 -0.0979 -0.0730 -1552 1168 -1856
C -0.1855 0.0208 -0.0160 547 302 690
H 0.3670 0.0900 -0.2128 0 2 8
H 0.4588 0.1104 -0.0643 9 6 6
H 0.3386 -0.0194 -0.0757 -1 -8 4
H 0.1418 0.0333 0.0213 -3 -7 -5
H 0.0991 0.3028 0.1198 6 16 18
H 0.0496 0.3253 -0.0958 -17 -13 9
H -0.1290 0.2166 0.1708 8 -1 -4
H 0.0016 0.1269 0.2480 -5 2 0
H 0.0135 -0.1057 0.2268 -7 -33 -1
H -0.0637 -0.3175 0.1255 -59 -33 -66
H -0.2976 -0.0963 -0.1564 -123 394 -127
H -0.2191 0.1155 -0.0558 -6 -45 -18

**CC(=O)C(=O)CC(=O)c1ccccc1**

Energy above the relaxed shape: 36.4 kJ/mol

24
positions, forces
C 0.1438 -0.2072 -0.3526 305 1547 -501
C 0.1710 -0.1353 -0.2241 315 1587 1119
O 0.2272 -0.0255 -0.2127 -741 -1710 -412
C 0.1217 -0.2035 -0.0931 158 -2676 -1893
O 0.1118 -0.3270 -0.0952 115 1761 306
C 0.0906 -0.1192 0.0213 34 1611 137
C -0.0315 -0.0289 -0.0148 2257 -666 2048
O -0.0829 -0.0446 -0.1203 -1379 30 -1913
C -0.0708 0.0714 0.0861 -2140 578 -947
C -0.0077 0.0887 0.2066 -172 768 765
C -0.0558 0.1843 0.2967 -342 350 9
C -0.1698 0.2607 0.2667 916 -774 48
C -0.2363 0.2418 0.1475 1501 -1540 -613
C -0.1891 0.1467 0.0570 597 -308 -23
H 0.1950 -0.1497 -0.4329 -388 -521 459
H 0.0358 -0.2064 -0.3704 166 -104 75
H 0.1790 -0.3076 -0.3474 145 -724 16
H 0.0760 -0.1768 0.1098 -262 -424 543
H 0.1771 -0.0531 0.0366 -182 5 58
H 0.0779 0.0319 0.2341 525 -339 59
H -0.0044 0.2019 0.3905 -44 -134 -104
H -0.2070 0.3324 0.3353 -107 515 585
H -0.3187 0.2985 0.1220 -1587 1016 -329
H -0.2405 0.1272 -0.0382 313 156 505

**COCC/C=C/[N+](=O)[O-]**

Energy above the relaxed shape: 243.8 kJ/mol

18
positions, forces
C -0.1960 0.1250 0.1694 -1199 2920 2663
O -0.0859 0.0533 0.1366 976 -96 -717
C -0.0090 0.1194 0.0358 196 4423 6498
C 0.1071 0.0464 0.0128 2997 -3312 3978
C 0.0797 -0.0867 -0.0346 -3137 -3162 257
C 0.1145 -0.1383 -0.1505 4083 2201 -2638
N 0.0793 -0.2649 -0.1985 -1614 -1463 -2950
O 0.1150 -0.3017 -0.3169 -32 1082 2864
O -0.0068 -0.3227 -0.1353 -71 -1061 438
H -0.1777 0.2297 0.2092 800 -594 -633
H -0.2529 0.0938 0.2566 353 -1312 10
H -0.2698 0.1454 0.0977 -736 -337 -1779
H -0.0640 0.1437 -0.0402 -3191 728 -4561
H 0.0221 0.2406 0.0749 -675 -3122 -586
H 0.1591 0.0266 0.1201 -990 652 -2076
H 0.1783 0.0923 -0.0425 1939 1577 -1835
H -0.0012 -0.1538 0.0180 1761 1486 -538
H 0.1897 -0.0917 -0.2268 -1460 -610 1608

**CN(/C=C\CCl)CC(C)(C)C**

Energy above the relaxed shape: 952.6 kJ/mol

29
positions, forces
C -0.0384 0.1043 -0.1640 2641 2577 -4968
N 0.0230 -0.0043 -0.1042 2412 5030 3700
C 0.0022 -0.1253 -0.1229 -3214 -8648 -3898
C -0.1152 -0.1817 -0.2116 5683 6688 4198
C -0.2309 -0.0964 -0.2267 -400 -1525 -7051
Cl -0.3394 -0.0497 -0.1081 -1265 835 2381
C 0.1209 0.0318 0.0092 3558 -4908 -7055
C 0.0697 0.0479 0.1388 941 -4706 -439
C 0.1896 0.0630 0.2129 6094 1071 7604
C 0.0025 -0.0837 0.1850 10516 2173 7831
C -0.0114 0.1596 0.1411 -7858 -3267 218
H -0.1308 0.1422 -0.1457 -3077 -89 1228
H -0.0332 0.1067 -0.2843 -41 -863 2270
H 0.0220 0.1949 -0.1506 327 -291 514
H 0.0907 -0.1954 -0.0856 -2247 1156 -727
H -0.1268 -0.2764 -0.1980 -561 -5597 450
H -0.2028 -0.0123 -0.2990 -820 -712 1461
H -0.2926 -0.1670 -0.3026 751 1648 1475
H 0.1919 0.0980 -0.0413 -589 1227 861
H 0.1985 -0.0621 0.0020 -1851 1603 561
H 0.1639 0.0707 0.3500 342 559 -3769
H 0.2578 0.1623 0.1810 -1753 -2613 1014
H 0.2678 -0.0331 0.2449 -2157 2374 -2060
H -0.0186 -0.0926 0.2934 -522 874 -611
H -0.0545 -0.1290 0.1337 -8102 -4931 -6846
H 0.0936 -0.1772 0.1929 -1885 2633 -570
H -0.1235 0.1226 0.1062 2566 1348 -492
H -0.0418 0.1461 0.2354 -1064 1716 4289
H 0.0189 0.2463 0.1102 1577 4636 -1568